Computed positions (Å), relaxed molecules. Atoms in the order of the SMILES, hydrogens last

32
C13H17ClO
C 1.741 -0.966 -0.974
C 2.328 -0.035 0.090
C 2.645 -0.825 1.364
C 3.644 0.527 -0.453
C 1.420 1.149 0.381
C 0.163 1.160 0.839
O -0.523 2.327 1.066
C -0.713 -0.002 1.183
C -1.939 -0.110 0.303
C -3.167 -0.468 0.852
C -4.297 -0.613 0.057
C -4.192 -0.392 -1.308
Cl -5.594 -0.564 -2.313
C -2.981 -0.028 -1.882
C -1.862 0.111 -1.072
H 1.559 -0.420 -1.900
H 0.799 -1.415 -0.661
H 2.442 -1.776 -1.189
H 3.089 -0.172 2.116
H 1.756 -1.278 1.799
H 3.355 -1.624 1.144
H 4.339 -0.282 -0.683
H 4.116 1.182 0.282
H 3.475 1.102 -1.364
H 1.868 2.125 0.209
H 0.035 3.068 0.816
H -1.034 0.114 2.220
H -0.141 -0.925 1.125
H -3.247 -0.630 1.919
H -5.249 -0.887 0.487
H -2.922 0.144 -2.946
H -0.918 0.405 -1.512

SMILES: CC(C)(C)/C=C(/O)Cc1ccc(Cl)cc1


18
C8H7N3
C -3.783 0.167 1.095
C -2.984 -0.591 0.609
C -2.006 -1.496 0.009
C -0.634 -0.895 -0.075
C -0.269 0.465 -0.103
C 1.103 0.452 -0.220
C 2.091 1.578 -0.295
C 3.464 1.078 -0.364
N 4.523 0.620 -0.417
N 1.469 -0.847 -0.258
N 0.426 -1.690 -0.166
H -4.495 0.824 1.532
H -2.345 -1.772 -0.991
H -1.950 -2.418 0.587
H -0.917 1.320 -0.031
H 1.904 2.195 -1.173
H 1.999 2.221 0.580
H 2.403 -1.214 -0.320

SMILES: C#CCc1cc(CC#N)[nH]n1